**Conformers of CSc1ccc(C(F)F)c(CNc2nncs2)c1, calculated (gas phase, atoms numbered as in the SMILES, hydrogens last, machine-learned potential, ±0.1 kcal/mol)**

conformer	shape	ΔE (kcal/mol)
1	C1-S2-C3-C4 174°; C5-C6-C7-F8 117°; C6-C10-C11-N12 -85°; C10-C11-N12-C13 -72°; C11-N12-C13-N14 -17°	0.00
2	C1-S2-C3-C4 174°; C5-C6-C7-F8 -118°; C6-C10-C11-N12 -86°; C10-C11-N12-C13 -75°; C11-N12-C13-N14 -16°	0.75
3	C1-S2-C3-C4 3°; C5-C6-C7-F8 -116°; C6-C10-C11-N12 84°; C10-C11-N12-C13 75°; C11-N12-C13-N14 16°	1.56
4	C1-S2-C3-C4 -171°; C5-C6-C7-F8 -11°; C6-C10-C11-N12 61°; C10-C11-N12-C13 81°; C11-N12-C13-N14 -8°	3.46